## Computed geometry of N#C[C@@]1(N)CC[C@@H](F)CC1, C7H11FN2 (isolated molecules, Å, at the energy minimum)

Rotational constants (GHz): 2.358, 0.931, 0.915

21
C7H11FN2
N -0.741 2.298 2.698
C -0.500 1.459 1.939
C -0.189 0.359 0.995
N -0.058 -0.919 1.690
C -1.327 0.262 -0.030
C -1.011 -0.754 -1.121
C 0.306 -0.444 -1.800
F 0.178 0.781 -2.468
C 1.445 -0.327 -0.810
C 1.131 0.687 0.284
H 0.674 -0.864 2.388
H -0.916 -1.139 2.180
H -1.476 1.247 -0.472
H -2.251 -0.005 0.485
H -1.807 -0.758 -1.865
H -0.943 -1.754 -0.694
H 0.532 -1.187 -2.564
H 1.614 -1.311 -0.372
H 2.351 -0.033 -1.337
H 1.936 0.716 1.020
H 1.051 1.685 -0.146